Reaction thermochemistry (calculated, gas phase, 298.15 K, ±0.03 eV):

reaction: type | heat of reaction (eV)
- O=C(C(F)F)C1CC1 + methanol, CO ⇌ COC(O)(C(F)F)C1CC1: addition of methanol to the carbonyl group | -0.456
- O=C(C1CC1)C1CO1 + chlorine, ClCl ⇌ O=C(C1CC1)C1(Cl)CO1 + hydrogen chloride, Cl: chlorination of a saturated carbon | -1.199